Conformers, computed (gas phase, atoms numbered as in the SMILES, hydrogens last, ±0.4 kJ/mol)

C=C[C@@]1(N[C@H](CCO[C@@H]2CCS[C@@H](N(C)C)C2)[N+](=O)[O-])CCON1:

conformer,shape,relative energy (kJ/mol)
1,C1-C2-C3-N4 107°; C2-C3-N4-C5 -68°; C3-N4-C5-C6 -151°; N4-C5-C6-C7 55°; C5-C6-C7-O8 -72°; O8 on C9 equatorial; N14 on C13 axial; hydrogen bond N4-H···O8 1.95 Å,0.0
2,C1-C2-C3-N4 8°; C2-C3-N4-C5 75°; C3-N4-C5-C6 -168°; N4-C5-C6-C7 66°; C5-C6-C7-O8 57°; O8 on C9 equatorial; N14 on C13 axial,4.9
3,C1-C2-C3-N4 -33°; C2-C3-N4-C5 -50°; C3-N4-C5-C6 -113°; N4-C5-C6-C7 -46°; C5-C6-C7-O8 -58°; O8 on C9 axial; N14 on C13 equatorial; hydrogen bond N4-H···O19 2.05 Å,8.5
4,C1-C2-C3-N4 114°; C2-C3-N4-C5 67°; C3-N4-C5-C6 -118°; N4-C5-C6-C7 -179°; C5-C6-C7-O8 -57°; O8 on C9 equatorial; N14 on C13 axial,18.1
5,C1-C2-C3-N4 -107°; C2-C3-N4-C5 54°; C3-N4-C5-C6 61°; N4-C5-C6-C7 67°; C5-C6-C7-O8 63°; O8 on C9 equatorial; N14 on C13 axial,28.0

C=C[C@@]1(NC(N)=O)C[C@](Br)(C#Cc2ncn[nH]2)CCCS1:

conformer,shape,relative energy (kJ/mol)
1,C1-C2-C3-N4 16°; C2-C3-N4-C5 67°; C3-N4-C5-N6 -14°; N4-C5-N6-H26 -27°; hydrogen bond N17-H···O7 1.85 Å,0.0
2,C1-C2-C3-N4 2°; C2-C3-N4-C5 73°; C3-N4-C5-N6 169°; N4-C5-N6-H26 -169°; hydrogen bond N6-H···N14 2.14 Å,11.6
3,C1-C2-C3-N4 -14°; C2-C3-N4-C5 -174°; C3-N4-C5-N6 165°; N4-C5-N6-H26 29°,30.5
4,C1-C2-C3-N4 119°; C2-C3-N4-C5 60°; C3-N4-C5-N6 178°; N4-C5-N6-H26 32°,33.6
5,C1-C2-C3-N4 18°; C2-C3-N4-C5 176°; C3-N4-C5-N6 35°; N4-C5-N6-H26 166°,35.4

C=C[C@@]1(NC)CC[C@@H]2CCO[C@@]2(C#N)CC1:

conformer,shape,relative energy (kJ/mol)
1,C1-C2-C3-N4 96°; C2-C3-N4-C5 -62°,0.0
2,C1-C2-C3-N4 -96°; C2-C3-N4-C5 61°,0.3
3,C1-C2-C3-N4 -23°; C2-C3-N4-C5 -68°,3.4
4,C1-C2-C3-N4 100°; C2-C3-N4-C5 176°,4.3
5,C1-C2-C3-N4 87°; C2-C3-N4-C5 47°,5.0

C=C[C@@]1(NC)CC[C@@H]2CCO[C@]2(C#N)CC1:

conformer,shape,relative energy (kJ/mol)
1,C1-C2-C3-N4 -118°; C2-C3-N4-C5 64°,0.0
2,C1-C2-C3-N4 12°; C2-C3-N4-C5 67°,0.6
3,C1-C2-C3-N4 119°; C2-C3-N4-C5 64°,4.2
4,C1-C2-C3-N4 119°; C2-C3-N4-C5 -65°,4.7
5,C1-C2-C3-N4 116°; C2-C3-N4-C5 -66°,6.0

C=C[C@@]1(NC)CC[C@H]2CCO[C@@]2(C#N)CC1:

conformer,shape,relative energy (kJ/mol)
1,C1-C2-C3-N4 121°; C2-C3-N4-C5 -54°,0.0
2,C1-C2-C3-N4 -16°; C2-C3-N4-C5 -66°,1.0
3,C1-C2-C3-N4 -14°; C2-C3-N4-C5 -64°,5.9
4,C1-C2-C3-N4 117°; C2-C3-N4-C5 -65°,6.0
5,C1-C2-C3-N4 118°; C2-C3-N4-C5 -64°,8.4

C=C[C@@]1(NC)CCCC[C@@H](CC)[C@@]1(O)OCF:

conformer,shape,relative energy (kJ/mol)
1,C1-C2-C3-N4 18°; C2-C3-N4-C5 64°; C9-C10-C11-C12 -54°; C10-C13-O14-H39 -167°; C10-C13-O15-C16 -88°; hydrogen bond O14-H···N4 2.00 Å,0.0
2,C1-C2-C3-N4 -105°; C2-C3-N4-C5 69°; C9-C10-C11-C12 -156°; C10-C13-O14-H39 -167°; C10-C13-O15-C16 -74°; hydrogen bond O14-H···N4 1.98 Å,8.1
3,C1-C2-C3-N4 15°; C2-C3-N4-C5 76°; C9-C10-C11-C12 -74°; C10-C13-O14-H39 -159°; C10-C13-O15-C16 -103°,9.1
4,C1-C2-C3-N4 -19°; C2-C3-N4-C5 -58°; C9-C10-C11-C12 -70°; C10-C13-O14-H39 -166°; C10-C13-O15-C16 -100°,16.5
5,C1-C2-C3-N4 17°; C2-C3-N4-C5 71°; C9-C10-C11-C12 57°; C10-C13-O14-H39 -112°; C10-C13-O15-C16 -144°; hydrogen bond O14-H···N4 2.02 Å,17.9